Geometry and vibrations (computed, isolated molecules, Å, at the energy minimum)

C[S@](=O)C/N=C\O, C3H7NO2S

14
C[S@](=O)C/N=C\O C3H7NO2S
O 0.720 -1.476 1.449
H -1.204 -1.892 1.795
N -1.108 -0.040 1.000
H -0.443 -0.840 -1.391
C -0.108 0.083 -1.857
H 1.296 -0.882 0.895
H -0.959 0.699 -2.145
H -0.990 1.923 0.349
H 0.285 1.467 1.490
C -0.555 -1.116 1.406
O 1.973 0.075 -0.224
S 0.895 1.006 -0.700
H 0.520 -0.122 -2.719
C -0.323 1.115 0.651

Harmonic vibrations (cm^-1): 48, 149, 202, 250, 264, 302, 338, 422, 526, 659, 703, 763, 884, 916, 962, 981, 995, 1028, 1060, 1218, 1265, 1300, 1343, 1404, 1452, 1458, 1469, 1508, 1700, 3027, 3051, 3092, 3115, 3156, 3169, 3182
Zero-point energy: 283 kJ/mol
Entropy at 298.15 K (vibrations below 60 cm^-1 counted as 60): 363.0 J/(mol K)
Rotational constants (GHz): 3.369, 1.856, 1.588

C[S@](=O)C/N=C\c1ccc(N)cc1, C9H12N2OS

25
C[S@](=O)C/N=C\c1ccc(N)cc1 C9H12N2OS
C 3.237 -2.758 -0.958
H 1.028 1.026 -2.209
N 2.049 -0.075 -0.895
H -4.293 2.576 1.247
H 3.156 -0.480 0.805
N -3.784 1.782 1.595
C -0.951 -0.166 0.251
H -2.650 -0.612 1.471
H 3.279 -3.832 -1.117
C -2.124 0.154 0.917
H -4.392 1.009 1.807
C -1.974 2.417 0.117
H 2.896 -2.241 -1.849
C -0.263 0.806 -0.482
C 0.984 0.552 -1.229
H -0.314 2.846 -1.153
C 2.159 -0.675 0.404
H 1.406 -0.367 1.134
S 2.046 -2.496 0.356
C -0.812 2.090 -0.560
H -2.372 3.422 0.060
O 0.717 -2.856 -0.201
H 4.209 -2.384 -0.639
C -2.645 1.450 0.871
H -0.592 -1.187 0.257

Harmonic vibrations (cm^-1): 44, 55, 85, 102, 130, 180, 210, 258, 284, 311, 333, 356, 386, 413, 423, 434, 504, 543, 588, 633, 660, 681, 707, 732, 812, 832, 851, 868, 920, 946, 960, 972, 984, 1025, 1031, 1038, 1093, 1107, 1150, 1206, 1220, 1242, 1286, 1315, 1332, 1334, 1368, 1416, 1453, 1462, 1470, 1480, 1557, 1623, 1654, 1671, 1679, 3025, 3051, 3086, 3092, 3153, 3167, 3174, 3174, 3184, 3189, 3574, 3679
Zero-point energy: 526 kJ/mol
Entropy at 298.15 K (vibrations below 60 cm^-1 counted as 60): 472.5 J/(mol K)
Rotational constants (GHz): 1.751, 0.348, 0.305

C[S@](=O)C/N=C/c1cccs1, C7H9NOS2

20
C[S@](=O)C/N=C/c1cccs1 C7H9NOS2
S -1.511 1.520 1.092
C -0.290 -2.330 -0.800
C -0.214 2.483 -0.900
C -1.347 3.219 0.972
C -0.334 -0.037 -0.871
H -0.421 4.625 -0.383
H -0.895 -3.162 -0.443
H -0.240 -2.346 -1.893
H 0.533 -3.286 1.816
S 1.447 -2.665 -0.301
H 2.194 -2.639 1.917
H 0.817 -1.518 1.687
C -0.635 3.598 -0.133
H -1.788 3.855 1.721
C 1.212 -2.507 1.471
N -0.730 -1.086 -0.252
O 2.221 -1.473 -0.728
C -0.616 1.287 -0.359
H 0.231 -0.084 -1.804
H 0.369 2.547 -1.807

Harmonic vibrations (cm^-1): 42, 54, 65, 126, 138, 199, 263, 294, 318, 345, 363, 411, 489, 524, 579, 643, 665, 695, 719, 723, 774, 847, 877, 912, 921, 956, 971, 993, 1064, 1081, 1100, 1108, 1207, 1250, 1262, 1278, 1332, 1364, 1411, 1454, 1465, 1471, 1480, 1568, 1666, 3021, 3050, 3073, 3110, 3154, 3170, 3213, 3228, 3250
Zero-point energy: 393 kJ/mol
Entropy at 298.15 K (vibrations below 60 cm^-1 counted as 60): 446.5 J/(mol K)
Rotational constants (GHz): 2.032, 0.416, 0.394

CS/C=N/CB(O)O, C3H8BNO2S

16
CS/C=N/CB(O)O C3H8BNO2S
H 1.452 1.843 0.577
O -0.074 -0.230 -3.489
B -0.253 -0.323 -2.145
H -0.057 -1.128 2.587
H -1.531 -0.213 2.210
C 0.945 0.034 -1.175
C 0.816 1.028 0.933
N 0.471 0.047 0.208
H -0.859 -0.496 -3.972
C -0.643 -0.247 2.834
O -1.442 -0.741 -1.638
H 1.694 -0.759 -1.270
H -0.925 -0.263 3.883
S 0.346 1.233 2.597
H -1.380 -0.755 -0.676
H 1.440 0.968 -1.462

Harmonic vibrations (cm^-1): 47, 60, 80, 166, 185, 234, 278, 322, 356, 446, 469, 564, 596, 689, 733, 783, 848, 907, 945, 981, 989, 1025, 1056, 1078, 1213, 1258, 1342, 1359, 1402, 1455, 1464, 1465, 1482, 1657, 2999, 3045, 3051, 3060, 3156, 3164, 3776, 3857
Zero-point energy: 323 kJ/mol
Entropy at 298.15 K (vibrations below 60 cm^-1 counted as 60): 409.5 J/(mol K)
Rotational constants (GHz): 4.404, 0.695, 0.626

CS/C=N/CC#N, C4H6N2S

13
CS/C=N/CC#N C4H6N2S
N -0.352 0.234 0.099
H 3.064 -1.410 1.097
S 0.931 -2.075 0.386
C -1.569 0.941 -0.266
H -1.901 1.534 0.585
N -1.117 2.580 -2.264
C -1.308 1.861 -1.380
C 2.160 -0.855 0.863
H 2.338 -0.167 0.042
H -2.387 0.274 -0.557
C -0.398 -1.032 0.000
H -1.280 -1.583 -0.338
H 1.819 -0.302 1.733

Harmonic vibrations (cm^-1): 48, 82, 156, 187, 255, 279, 342, 357, 439, 598, 732, 854, 911, 965, 984, 997, 1019, 1066, 1256, 1341, 1360, 1382, 1465, 1479, 1483, 1654, 2302, 3010, 3044, 3065, 3090, 3166, 3168
Zero-point energy: 254 kJ/mol
Entropy at 298.15 K (vibrations below 60 cm^-1 counted as 60): 376.2 J/(mol K)
Rotational constants (GHz): 5.860, 0.934, 0.874

CS/C=N/CC(C)(C)C, C7H15NS

24
CS/C=N/CC(C)(C)C C7H15NS
H -1.366 -1.140 1.649
C -1.306 1.603 1.806
H 2.442 -2.370 -3.375
H 2.537 -0.754 -2.623
H -2.209 1.590 -0.780
H -0.625 2.370 -0.731
H -2.377 1.800 1.732
H 1.917 -1.718 1.133
C -0.847 0.716 0.653
H 1.164 1.460 0.758
H 0.988 -1.613 -2.671
H -0.804 0.798 -1.512
C 1.785 -1.408 0.092
H -0.787 2.563 1.791
N 1.198 -0.341 -0.255
H 0.860 0.057 1.799
C 2.064 -1.731 -2.582
C -1.578 -0.622 0.712
H -1.117 1.127 2.769
S 2.469 -2.548 -1.035
H -1.275 -1.269 -0.110
C -1.138 1.409 -0.675
H -2.656 -0.470 0.647
C 0.661 0.490 0.808

Harmonic vibrations (cm^-1): 42, 61, 78, 154, 183, 215, 249, 261, 271, 281, 301, 332, 362, 395, 416, 466, 576, 734, 760, 850, 913, 949, 952, 955, 959, 963, 982, 996, 1041, 1073, 1093, 1222, 1252, 1294, 1321, 1338, 1358, 1380, 1400, 1401, 1428, 1463, 1479, 1484, 1488, 1493, 1494, 1511, 1512, 1526, 1660, 2962, 3022, 3024, 3029, 3030, 3049, 3061, 3095, 3098, 3099, 3104, 3113, 3124, 3159, 3163
Zero-point energy: 553 kJ/mol
Entropy at 298.15 K (vibrations below 60 cm^-1 counted as 60): 444.5 J/(mol K)
Rotational constants (GHz): 2.963, 0.612, 0.583